Conformers (calculated, isolated molecules, atoms numbered as in the SMILES, hydrogens last, from a machine-learned potential, ±0.4 kJ/mol)

**O=C[C@@H](CC(=O)N[C@H]1CNCS1)S(=O)(=O)c1nc(NC(=O)Br)cs1**

conformer  shape                                                                                    ΔE (kJ/mol)
1          O1-C2-C3-C4 14°; C2-C3-C4-C5 -149°; C3-C4-C5-O6 21°; C4-C5-N7-C8 175°; C5-N7-C8-C9 85°   0.0
2          O1-C2-C3-C4 6°; C2-C3-C4-C5 -68°; C3-C4-C5-O6 -40°; C4-C5-N7-C8 -176°; C5-N7-C8-C9 67°   4.3
3          O1-C2-C3-C4 2°; C2-C3-C4-C5 -66°; C3-C4-C5-O6 -45°; C4-C5-N7-C8 -172°; C5-N7-C8-C9 64°   7.7
4          O1-C2-C3-C4 -16°; C2-C3-C4-C5 -65°; C3-C4-C5-O6 -19°; C4-C5-N7-C8 179°; C5-N7-C8-C9 78°  16.1
5          O1-C2-C3-C4 5°; C2-C3-C4-C5 -72°; C3-C4-C5-O6 -32°; C4-C5-N7-C8 180°; C5-N7-C8-C9 115°   19.2

**O=C[C@@H](CO)[C@@]1(B(O)O)CSC[C@@](O)(/C=N/O)C1**

conformer  shape                                                                                                                                                                                                      ΔE (kJ/mol)
1          O1-C2-C3-C4 -24°; C2-C3-C4-O5 -180°; C3-C4-O5-H23 63°; C2-C3-C6-B7 174°; C3-C6-B7-O8 129°; C3 on C6 equatorial; B7 on C6 axial; O14 on C13 axial; C15 on C13 equatorial                                    0.0
2          O1-C2-C3-C4 138°; C2-C3-C4-O5 -150°; C3-C4-O5-H23 -177°; C2-C3-C6-B7 -48°; C3-C6-B7-O8 115°; C3 on C6 equatorial; B7 on C6 axial; O14 on C13 axial; C15 on C13 equatorial                                  1.5
3          O1-C2-C3-C4 -12°; C2-C3-C4-O5 -154°; C3-C4-O5-H23 170°; C2-C3-C6-B7 76°; C3-C6-B7-O8 127°; C3 on C6 equatorial; B7 on C6 axial; O14 on C13 axial; C15 on C13 equatorial                                    2.0
4          O1-C2-C3-C4 96°; C2-C3-C4-O5 179°; C3-C4-O5-H23 -174°; C2-C3-C6-B7 167°; C3-C6-B7-O8 -53°; C3 on C6 equatorial; B7 on C6 axial; O14 on C13 axial; C15 on C13 equatorial                                    8.6
5          O1-C2-C3-C4 138°; C2-C3-C4-O5 -56°; C3-C4-O5-H23 176°; C2-C3-C6-B7 -53°; C3-C6-B7-O8 -71°; C3 on C6 equatorial; B7 on C6 axial; O14 on C13 axial; C15 on C13 equatorial; hydrogen bond O14-H···N16 2.06 Å  14.2

**O=C[C@@H](CO)c1cc(/C=N/c2cccnc2)ccc1[N+](=O)[O-]**

conformer  shape                                                                                                                     ΔE (kJ/mol)
1          O1-C2-C3-C4 27°; C2-C3-C4-O5 -66°; C3-C4-O5-H27 62°; C2-C3-C6-C7 117°; C7-C8-C9-N10 180°; hydrogen bond O5-H···O1 2.07 Å  0.0
2          O1-C2-C3-C4 -138°; C2-C3-C4-O5 61°; C3-C4-O5-H27 176°; C2-C3-C6-C7 -44°; C7-C8-C9-N10 -180°                               4.2
3          O1-C2-C3-C4 4°; C2-C3-C4-O5 -177°; C3-C4-O5-H27 180°; C2-C3-C6-C7 -36°; C7-C8-C9-N10 0°                                   5.5
4          O1-C2-C3-C4 -153°; C2-C3-C4-O5 -154°; C3-C4-O5-H27 -168°; C2-C3-C6-C7 134°; C7-C8-C9-N10 179°                             7.0
5          O1-C2-C3-C4 32°; C2-C3-C4-O5 -167°; C3-C4-O5-H27 -180°; C2-C3-C6-C7 115°; C7-C8-C9-N10 1°                                 9.8

**O=C[C@@H](CO)c1cc(/C=N\c2cccnc2)ccc1[N+](=O)[O-]**

conformer  shape                                                                                                                          ΔE (kJ/mol)
1          O1-C2-C3-C4 2°; C2-C3-C4-O5 -176°; C3-C4-O5-H27 -179°; C2-C3-C6-C7 -36°; C7-C8-C9-N10 27°                                      0.0
2          O1-C2-C3-C4 16°; C2-C3-C4-O5 66°; C3-C4-O5-H27 -71°; C2-C3-C6-C7 123°; C7-C8-C9-N10 -30°                                       0.4
3          O1-C2-C3-C4 -153°; C2-C3-C4-O5 -150°; C3-C4-O5-H27 -118°; C2-C3-C6-C7 139°; C7-C8-C9-N10 82°; hydrogen bond O5-H···N15 2.03 Å  0.5
4          O1-C2-C3-C4 -138°; C2-C3-C4-O5 61°; C3-C4-O5-H27 178°; C2-C3-C6-C7 -45°; C7-C8-C9-N10 -154°                                    5.2
5          O1-C2-C3-C4 120°; C2-C3-C4-O5 171°; C3-C4-O5-H27 44°; C2-C3-C6-C7 -48°; C7-C8-C9-N10 33°; hydrogen bond O5-H···O22 2.11 Å      6.6

**O=C[C@@H](Cc1nc(NCN2CCCCC2)co1)c1ncsn1**

conformer  shape                                                                                                           ΔE (kJ/mol)
1          O1-C2-C3-C4 6°; C2-C3-C4-C5 -173°; C3-C4-C5-N6 19°; N6-C7-N8-C9 -133°; C7-N8-C9-N10 94°; C9 on N10 axial        0.0
2          O1-C2-C3-C4 51°; C2-C3-C4-C5 64°; C3-C4-C5-N6 -1°; N6-C7-N8-C9 49°; C7-N8-C9-N10 -146°; C9 on N10 axial         2.3
3          O1-C2-C3-C4 53°; C2-C3-C4-C5 63°; C3-C4-C5-N6 -11°; N6-C7-N8-C9 178°; C7-N8-C9-N10 -52°; C9 on N10 axial        4.4
4          O1-C2-C3-C4 162°; C2-C3-C4-C5 -61°; C3-C4-C5-N6 3°; N6-C7-N8-C9 152°; C7-N8-C9-N10 70°; C9 on N10 axial         6.1
5          O1-C2-C3-C4 131°; C2-C3-C4-C5 -57°; C3-C4-C5-N6 92°; N6-C7-N8-C9 -20°; C7-N8-C9-N10 -68°; C9 on N10 equatorial  9.7

**O=C[C@@H](Cl)C(=O)[C@@]1(Cl)NC[C@](S)(Br)CS1**

conformer  shape                                                                                                                                                                                          ΔE (kJ/mol)
1          O1-C2-C3-Cl4 125°; C2-C3-C5-O6 136°; C3-C5-C7-Cl8 75°; C10-C11-S12-H21 60°; C5 on C7 equatorial; Cl8 on C7 axial; S12 on C11 axial; Br13 on C11 equatorial                                     0.0
2          O1-C2-C3-Cl4 -147°; C2-C3-C5-O6 -88°; C3-C5-C7-Cl8 -159°; C10-C11-S12-H21 70°; C5 on C7 equatorial; Cl8 on C7 axial; S12 on C11 axial; Br13 on C11 equatorial; hydrogen bond N9-H···O1 2.16 Å  1.5
3          O1-C2-C3-Cl4 -137°; C2-C3-C5-O6 -82°; C3-C5-C7-Cl8 71°; C10-C11-S12-H21 -165°; C5 on C7 equatorial; Cl8 on C7 axial; S12 on C11 axial; Br13 on C11 equatorial                                  4.0
4          O1-C2-C3-Cl4 121°; C2-C3-C5-O6 -114°; C3-C5-C7-Cl8 34°; C10-C11-S12-H21 -65°; hydrogen bond N9-H···O6 2.12 Å                                                                                   6.5
5          O1-C2-C3-Cl4 1°; C2-C3-C5-O6 90°; C3-C5-C7-Cl8 -90°; C10-C11-S12-H21 63°; C5 on C7 equatorial; Cl8 on C7 axial; S12 on C11 axial; Br13 on C11 equatorial                                       8.5